Calculated acidities (isolated molecules, 298.15 K, machine-learned potential, ±0.02 eV)

C#Cc1cc(SC)ccn1:

{"ion_formed": "[C-]#Cc1cc(SC)ccn1", "atom": "C", "deprotonation_enthalpy_ev": 15.917}

NCc1cc(CN)on1:

{"ion_formed": "[NH-]Cc1cc(CN)no1", "atom": "N", "deprotonation_enthalpy_ev": 16.646}
{"ion_formed": "[NH-]Cc1cc(CN)on1", "atom": "N", "deprotonation_enthalpy_ev": 16.731}

NCC(CC1CC1)[N+](=O)[O-]:

{"ion_formed": "NC[C-](CC1CC1)[N+](=O)[O-]", "atom": "C", "deprotonation_enthalpy_ev": 15.196}
{"ion_formed": "[NH-]CC(CC1CC1)[N+](=O)[O-]", "atom": "N", "deprotonation_enthalpy_ev": 16.334}

CC(=O)OC(CC#N)Cc1ccccc1:

{"ion_formed": "[CH2-]C(=O)OC(CC#N)Cc1ccccc1", "atom": "C", "deprotonation_enthalpy_ev": 15.600}